**Reaction enthalpies from bond strengths, calculated (isolated molecules, 298.15 K, bond dissociation enthalpies in kJ/mol, ±1.9 kJ/mol)**

C#Cc1cnc[nH]1 + O → C#CO + c1c[nH]cn1; broken C-C in C#Cc1cnc[nH]1 618.0, O-H in O 496.4; formed C-O in C#CO 512.3, C-H in c1c[nH]cn1 503.6; ΔH 1114.4 - 1015.9 = 98.5 kJ/mol